Bond dissociation enthalpy by substituent, calculated (gas phase, 298.15 K, ±0.02 eV)

| substituent | molecule | product | bond dissociation enthalpy (eV) |
| --- | --- | --- | --- |
| tert-butyl | C#CCC(O)CC(C)(C)C | C#CCC([O])CC(C)(C)C + [H] | 4.603 |
| methoxy | C#CCC(O)COC | C#CCC([O])COC + [H] | 4.637 |
| 4-nitrophenyl | C#CCC(O)Cc1ccc([N+](=O)[O-])cc1 | C#CCC([O])Cc1ccc([N+](=O)[O-])cc1 + [H] | 4.649 |
| mercapto | C#CCC(O)CS | C#CCC([O])CS + [H] | 4.693 |
| ethynyl | C#CCC(O)CC#C | C#CCC([O])CC#C + [H] | 4.712 |
| acetoxy | C#CCC(O)COC(C)=O | C#CCC([O])COC(C)=O + [H] | 4.730 |
| carboxy | C#CCC(O)CC(=O)O | C#CCC([O])CC(=O)O + [H] | 4.754 |
| nitro | C#CCC(O)C[N+](=O)[O-] | C#CCC([O])C[N+](=O)[O-] + [H] | 4.777 |

| substituent | molecule | product | bond dissociation enthalpy (eV) |
| --- | --- | --- | --- |
| nitro | NCC#CC[N+](=O)[O-] | N[CH]C#CC[N+](=O)[O-] + [H] | 3.491 |
| chloro | NCC#CCCl | N[CH]C#CCCl + [H] | 3.496 |
| hydroxy | NCC#CCO | N[CH]C#CCO + [H] | 3.517 |
| acetyl | CC(=O)CC#CCN | CC(=O)CC#C[CH]N + [H] | 3.530 |
| amino | NCC#CCN | N[CH]C#CCN + [H] | 3.532 |
| cyano | N#CCC#CCN | N#CCC#C[CH]N + [H] | 3.538 |
| phenyl | NCC#CCc1ccccc1 | N[CH]C#CCc1ccccc1 + [H] | 3.551 |
| isopropyl | CC(C)CC#CCN | CC(C)CC#C[CH]N + [H] | 3.551 |

| substituent | molecule | product | bond dissociation enthalpy (eV) |
| --- | --- | --- | --- |
| dimethylamino | COC(=O)c1cccc(N(C)C)c1 | COC(=O)c1cc[c]c(N(C)C)c1 + [H] | 4.827 |
| vinyl | C=Cc1cccc(C(=O)OC)c1 | C=Cc1[c]ccc(C(=O)OC)c1 + [H] | 4.869 |
| cyclopropyl | COC(=O)c1cccc(C2CC2)c1 | COC(=O)c1cc[c]c(C2CC2)c1 + [H] | 4.872 |
| methyl | COC(=O)c1cccc(C)c1 | COC(=O)c1cc[c]c(C)c1 + [H] | 4.884 |
| hydroxymethyl | COC(=O)c1cccc(CO)c1 | COC(=O)c1cc[c]c(CO)c1 + [H] | 4.900 |
| formyl | COC(=O)c1cccc(C=O)c1 | COC(=O)c1cc[c]c(C=O)c1 + [H] | 4.933 |
| ethynyl | C#Cc1cccc(C(=O)OC)c1 | C#Cc1[c]ccc(C(=O)OC)c1 + [H] | 4.948 |
| chloro | COC(=O)c1cccc(Cl)c1 | COC(=O)c1cc[c]c(Cl)c1 + [H] | 4.969 |